Computed conformers (gas phase, atoms numbered as in the SMILES, hydrogens last, from a machine-learned potential, ±0.1 kcal/mol)

**C1CC(OC[C@@H]2CCCOC2)C1**

{"conformer": "1", "shape": "C2-C3-O4-C5 -177°; C3-O4-C5-C6 178°; O4-C5-C6-C7 -178°; C5 on C6 equatorial", "delta_e_kcal_per_mol": 0.00}
{"conformer": "2", "shape": "C2-C3-O4-C5 71°; C3-O4-C5-C6 179°; O4-C5-C6-C7 -63°; C5 on C6 equatorial", "delta_e_kcal_per_mol": 0.42}
{"conformer": "3", "shape": "C2-C3-O4-C5 175°; C3-O4-C5-C6 -172°; O4-C5-C6-C7 -172°; C5 on C6 axial", "delta_e_kcal_per_mol": 0.54}
{"conformer": "4", "shape": "C2-C3-O4-C5 -72°; C3-O4-C5-C6 -174°; O4-C5-C6-C7 -170°; C5 on C6 axial", "delta_e_kcal_per_mol": 0.68}

**C1COC[C@@H]2CC[C@H]3CCNC[C@@]32C1**

{"conformer": "1", "shape": "C7 on C8 equatorial; C14 on C13 axial; C5 on C13 equatorial", "delta_e_kcal_per_mol": 0.00}
{"conformer": "2", "shape": "differs in other angles", "delta_e_kcal_per_mol": 4.07}
{"conformer": "3", "shape": "C7 on C8 equatorial; C14 on C13 axial; C5 on C13 equatorial", "delta_e_kcal_per_mol": 7.40}

**C1COC[C@@H]2CC[C@H]3CCNC[C@]32C1**

{"conformer": "1", "shape": "C7 on C8 equatorial; C14 on C13 equatorial; C5 on C13 axial", "delta_e_kcal_per_mol": 0.00}
{"conformer": "2", "shape": "C7 on C8 equatorial; C14 on C13 equatorial; C5 on C13 axial", "delta_e_kcal_per_mol": 1.22}
{"conformer": "3", "shape": "differs in other angles", "delta_e_kcal_per_mol": 2.57}
{"conformer": "4", "shape": "C7 on C8 axial; C14 on C13 axial; C5 on C13 equatorial", "delta_e_kcal_per_mol": 3.59}
{"conformer": "5", "shape": "differs in other angles", "delta_e_kcal_per_mol": 4.80}

**C1COC[C@@H]2CCNC[C@H]2C1**

{"conformer": "1", "shape": "C4 on C5 equatorial; C11 on C10 equatorial", "delta_e_kcal_per_mol": 0.00}
{"conformer": "2", "shape": "C4 on C5 equatorial; C11 on C10 equatorial", "delta_e_kcal_per_mol": 1.60}
{"conformer": "3", "shape": "differs in other angles", "delta_e_kcal_per_mol": 3.86}
{"conformer": "4", "shape": "differs in other angles", "delta_e_kcal_per_mol": 5.07}
{"conformer": "5", "shape": "differs in other angles", "delta_e_kcal_per_mol": 5.20}